Calculated geometry (gas phase, Å, at the energy minimum):

28
C11H15NO
C -0.67 1.17 1.45
H -0.93 -0.05 -1.75
C 1.38 0.97 -3.95
H -2.52 -1.05 4.19
C 1.54 -0.92 -0.80
H -1.08 2.17 1.51
H -1.10 1.13 -3.05
N 0.86 0.56 -2.66
H 1.31 0.17 -4.70
H -2.62 0.38 5.25
C -1.99 -0.16 4.55
H 2.45 -0.83 -2.67
H -1.07 -0.47 5.05
C 0.11 0.79 0.37
H -0.57 -1.73 3.21
H 2.42 1.27 -3.85
H 0.31 1.50 -0.42
C 0.66 -0.50 0.29
C -0.93 0.27 2.48
C -0.40 -1.01 2.43
C 1.65 -0.43 -2.05
O -1.72 0.73 3.49
C 0.40 -1.37 1.34
H -0.75 -0.56 -3.44
C -0.56 0.25 -2.73
H 0.81 1.83 -4.30
H 2.21 -1.74 -0.56
H 0.82 -2.37 1.31
SMILES: COc1ccc(/C=C\N(C)C)cc1

21
C7H11NO2
O -0.28 2.28 -0.47
H -1.65 1.69 -1.97
H -1.39 1.40 1.11
N -0.43 -0.73 0.17
H 0.59 -2.37 0.94
H -1.44 -2.15 -1.16
C -1.51 1.97 0.20
H 2.93 0.67 1.62
C 0.73 -1.61 0.16
C -0.69 -0.08 -1.11
H 1.39 1.13 0.84
H 1.35 0.11 2.26
H -2.23 2.78 0.21
C -1.17 1.33 -1.06
C 1.93 0.34 1.36
C -1.55 -1.20 -0.65
H 0.87 -2.13 -0.79
O 3.06 -1.28 0.03
C 2.02 -0.87 0.48
H -2.53 -0.98 -0.26
H 0.01 -0.30 -1.91
SMILES: CC(=O)C[N@]1C[C@H]1[C@H]1CO1

21
C7H11NO2
C 0.38 -1.47 -2.60
H -1.90 -0.53 1.82
H -1.99 -0.21 0.10
H 0.58 -0.59 -3.21
H 2.57 -0.93 0.70
H 0.51 -2.42 -3.09
C 0.16 1.30 1.38
C -2.18 0.22 1.08
O -1.82 2.57 1.32
N 0.63 -0.01 0.93
C 0.50 -1.37 -1.15
C -1.35 1.46 1.25
C 0.89 -0.09 -0.50
H 0.71 -2.26 -0.58
H 0.63 2.13 0.83
C 2.01 -0.03 0.47
O -0.79 -1.36 -1.78
H -3.23 0.49 1.17
H 2.58 0.89 0.51
H 0.69 0.80 -1.09
H 0.41 1.41 2.43
SMILES: CC(=O)C[N@]1C[C@H]1[C@@H]1CO1